## Enthalpies of homolysis, computed (gas phase, 298.15 K, ±0.5 kcal/mol)

### CSCNS(=O)(=O)c1cccc([N+](=O)[O-])c1

| bond | radicals formed | enthalpy of homolysis (kcal/mol) |
| --- | --- | --- |
| C-S | C[S] + [CH2]NS(=O)(=O)c1cccc([N+](=O)[O-])c1 | 68.9 |
| C-N | CSCNS(=O)(=O)c1c[c]ccc1 + O=[N+][O-] | 71.8 |
| N-S | CSC[NH] + O=[N+]([O-])c1cccc([S](=O)=O)c1 | 74.9 |
| C-S | [CH3] + O=[N+]([O-])c1cccc(S(=O)(=O)NC[S])c1 | 75.9 |
| C-N | [CH2]SC + [NH]S(=O)(=O)c1cccc([N+](=O)[O-])c1 | 82.8 |
| C-S | CSCN[S](=O)=O + O=[N+]([O-])c1c[c]ccc1 | 83.9 |
| C-H | CS[CH]NS(=O)(=O)c1cccc([N+](=O)[O-])c1 + [H] | 91.0 |
| C-H | [CH2]SCNS(=O)(=O)c1cccc([N+](=O)[O-])c1 + [H] | 95.7 |
| N-H | CSC[N]S(=O)(=O)c1cccc([N+](=O)[O-])c1 + [H] | 101.2 |
| C-H | CSCNS(=O)(=O)c1c[c]cc([N+](=O)[O-])c1 + [H] | 114.0 |
| C-H | CSCNS(=O)(=O)c1[c]ccc([N+](=O)[O-])c1 + [H] | 115.0 |
| C-H | CSCNS(=O)(=O)c1cc[c]c([N+](=O)[O-])c1 + [H] | 116.0 |
| C-H | CSCNS(=O)(=O)c1[c]c([N+](=O)[O-])ccc1 + [H] | 116.7 |

### CC(C)C1CSC(Cl)N1

| bond | radicals formed | enthalpy of homolysis (kcal/mol) |
| --- | --- | --- |
| C-Cl | CC(C)C1CS[CH]N1 + [Cl] | 77.3 |
| C-C | C[CH]C + ClC1N[CH]CS1 | 83.1 |
| C-C | [CH3] + C[CH]C1CSC(Cl)N1 | 88.6 |
| C-H | CC(C)C1CS[C](Cl)N1 + [H] | 92.7 |
| C-H | CC(C)C1[CH]SC(Cl)N1 + [H] | 93.0 |
| C-H | CC(C)[C]1CSC(Cl)N1 + [H] | 93.1 |
| C-H | C[C](C)C1CSC(Cl)N1 + [H] | 96.9 |
| N-H | CC(C)C1CSC(Cl)[N]1 + [H] | 97.4 |
| C-H | [CH2]C(C)C1CSC(Cl)N1 + [H] | 101.6 |

### C=CSC(C=C)OC(C)=O

| bond | radicals formed | enthalpy of homolysis (kcal/mol) |
| --- | --- | --- |
| C-S | C=C[S] + C=C[CH]OC(C)=O | 51.6 |
| C-O | C=C[CH]SC=C + CC([O])=O | 70.2 |
| C-H | C=CS[C](C=C)OC(C)=O + [H] | 83.9 |
| C-S | [CH]=C + C=CC([S])OC(C)=O | 85.3 |
| C-O | C=CSC([O])C=C + C[C]=O | 94.7 |
| C-C | C=CSC(C=C)O[C]=O + [CH3] | 94.9 |
| C-C | C=CS[CH]OC(C)=O + [CH]=C | 96.2 |
| C-H | [CH2]C(=O)OC(C=C)SC=C + [H] | 98.6 |
| C-H | C=[C]SC(C=C)OC(C)=O + [H] | 104.5 |
| C-H | C=[C]C(OC(C)=O)SC=C + [H] | 110.3 |
| C-H | [CH]=CSC(C=C)OC(C)=O + [H] | 111.0 |
| C-H | [CH]=CC(OC(C)=O)SC=C + [H] | 112.4 |

### FC(F)c1nccc2ccccc12

| bond | radicals formed | enthalpy of homolysis (kcal/mol) |
| --- | --- | --- |
| C-H | F[C](F)c1nccc2ccccc12 + [H] | 95.1 |
| C-C | F[CH]F + [c]1nccc2ccccc12 | 99.7 |
| C-F | [F] + F[CH]c1nccc2ccccc12 | 107.7 |
| C-H | FC(F)c1n[c]cc2ccccc12 + [H] | 109.7 |
| C-H | FC(F)c1nccc2c[c]ccc12 + [H] | 112.8 |
| C-H | FC(F)c1nccc2cc[c]cc12 + [H] | 113.0 |
| C-H | FC(F)c1nccc2[c]cccc12 + [H] | 113.5 |
| C-H | FC(F)c1nccc2ccc[c]c12 + [H] | 113.8 |
| C-H | FC(F)c1nc[c]c2ccccc12 + [H] | 113.8 |

### Cc1ccc([N+](=O)[O-])s1

| bond | radicals formed | enthalpy of homolysis (kcal/mol) |
| --- | --- | --- |
| C-N | Cc1cc[c]s1 + O=[N+][O-] | 75.2 |
| C-H | [CH2]c1ccc([N+](=O)[O-])s1 + [H] | 86.2 |
| C-C | [CH3] + O=[N+]([O-])c1cc[c]s1 | 109.0 |
| C-H | Cc1[c]cc([N+](=O)[O-])s1 + [H] | 115.9 |
| C-H | Cc1c[c]c([N+](=O)[O-])s1 + [H] | 118.2 |

### CN(C)CC#CCC=O

| bond | radicals formed | enthalpy of homolysis (kcal/mol) |
| --- | --- | --- |
| C-N | C[N]C + [CH2]C#CCC=O | 68.0 |
| C-C | [CH2]C#CCN(C)C + [CH]=O | 71.0 |
| C-N | [CH3] + C[N]CC#CCC=O | 80.7 |
| C-H | CN(C)[CH]C#CCC=O + [H] | 81.1 |
| C-H | CN(C)CC#C[CH]C=O + [H] | 82.0 |
| C-H | CN(C)CC#CC[C]=O + [H] | 89.7 |
| C-H | [CH2]N(C)CC#CCC=O + [H] | 93.5 |
| C-C | [C]#CCN(C)C + [CH2]C=O | 115.5 |
| C-C | [CH2]N(C)C + [C]#CCC=O | 116.5 |